## Computed conformers (gas phase, atoms numbered as in the SMILES, hydrogens last, from a machine-learned potential, ±0.4 kJ/mol)

### C=C(C)C(=O)CCC(=O)S

{"conformer": "1", "shape": "C1-C2-C4-O5 178°; C2-C4-C6-C7 -174°; C4-C6-C7-C8 67°; C6-C7-C8-O9 21°; C7-C8-S10-H20 -175°", "energy_above_the_lowest_kj_per_mol": 0.00}
{"conformer": "2", "shape": "C1-C2-C4-O5 180°; C2-C4-C6-C7 -180°; C4-C6-C7-C8 -179°; C6-C7-C8-O9 1°; C7-C8-S10-H20 180°", "energy_above_the_lowest_kj_per_mol": 2.51}
{"conformer": "3", "shape": "C1-C2-C4-O5 179°; C2-C4-C6-C7 180°; C4-C6-C7-C8 180°; C6-C7-C8-O9 0°; C7-C8-S10-H20 0°", "energy_above_the_lowest_kj_per_mol": 4.93}
{"conformer": "4", "shape": "C1-C2-C4-O5 179°; C2-C4-C6-C7 -179°; C4-C6-C7-C8 64°; C6-C7-C8-O9 -151°; C7-C8-S10-H20 176°", "energy_above_the_lowest_kj_per_mol": 7.74}
{"conformer": "5", "shape": "C1-C2-C4-O5 -6°; C2-C4-C6-C7 172°; C4-C6-C7-C8 -68°; C6-C7-C8-O9 -18°; C7-C8-S10-H20 176°", "energy_above_the_lowest_kj_per_mol": 8.09}

### CCc1ccc(-c2ccc(C)cc2)s1

{"conformer": "1", "shape": "C1-C2-C3-C4 115°; C5-C6-C7-C8 156°", "energy_above_the_lowest_kj_per_mol": 0.00}
{"conformer": "2", "shape": "C1-C2-C3-C4 -105°; C5-C6-C7-C8 -24°", "energy_above_the_lowest_kj_per_mol": 0.05}
{"conformer": "3", "shape": "C1-C2-C3-C4 39°; C5-C6-C7-C8 -153°", "energy_above_the_lowest_kj_per_mol": 2.72}

### CC(=O)C[C@](C)(CS(N)(=O)=O)n1ncnn1

{"conformer": "1", "shape": "C1-C2-C4-C5 163°; C2-C4-C5-C6 73°; C4-C5-C7-S8 -53°; C5-C7-S8-N9 -65°; C7-S8-N9-H27 109°", "energy_above_the_lowest_kj_per_mol": 0.00}
{"conformer": "2", "shape": "C1-C2-C4-C5 165°; C2-C4-C5-C6 70°; C4-C5-C7-S8 -49°; C5-C7-S8-N9 -173°; C7-S8-N9-H27 114°", "energy_above_the_lowest_kj_per_mol": 2.05}
{"conformer": "3", "shape": "C1-C2-C4-C5 -165°; C2-C4-C5-C6 178°; C4-C5-C7-S8 51°; C5-C7-S8-N9 177°; C7-S8-N9-H27 -119°", "energy_above_the_lowest_kj_per_mol": 2.66}
{"conformer": "4", "shape": "C1-C2-C4-C5 -176°; C2-C4-C5-C6 -177°; C4-C5-C7-S8 52°; C5-C7-S8-N9 -78°; C7-S8-N9-H27 151°", "energy_above_the_lowest_kj_per_mol": 10.18}

### Nc1ccc(C/C(=N\O)c2ccncc2)cc1

{"conformer": "1", "shape": "H18-N1-C2-C3 156°; C4-C5-C6-C7 -135°; C5-C6-C7-N8 -98°; C7-N8-O9-H24 -179°; C6-C7-C10-C11 -14°", "energy_above_the_lowest_kj_per_mol": 0.00}
{"conformer": "2", "shape": "H18-N1-C2-C3 156°; C4-C5-C6-C7 -142°; C5-C6-C7-N8 -98°; C7-N8-O9-H24 -178°; C6-C7-C10-C11 165°", "energy_above_the_lowest_kj_per_mol": 0.07}
{"conformer": "3", "shape": "H18-N1-C2-C3 156°; C4-C5-C6-C7 43°; C5-C6-C7-N8 -98°; C7-N8-O9-H24 -178°; C6-C7-C10-C11 163°", "energy_above_the_lowest_kj_per_mol": 0.14}

### CC(C)c1ccc(-c2ccc(Cl)cc2)[nH]1

{"conformer": "1", "shape": "C1-C2-C4-C5 -4°; C6-C7-C8-C9 -155°", "energy_above_the_lowest_kj_per_mol": 0.00}
{"conformer": "2", "shape": "C1-C2-C4-C5 -123°; C6-C7-C8-C9 155°", "energy_above_the_lowest_kj_per_mol": 0.80}

### OCCN1CCCO1

{"conformer": "1", "shape": "H9-O1-C2-C3 45°; O1-C2-C3-N4 -58°; C2-C3-N4-C5 175°", "energy_above_the_lowest_kj_per_mol": 0.00}
{"conformer": "2", "shape": "H9-O1-C2-C3 54°; O1-C2-C3-N4 -75°; C2-C3-N4-C5 176°; hydrogen bond O1-H···O8 2.02 Å", "energy_above_the_lowest_kj_per_mol": 3.60}
{"conformer": "3", "shape": "H9-O1-C2-C3 -38°; O1-C2-C3-N4 58°; C2-C3-N4-C5 80°", "energy_above_the_lowest_kj_per_mol": 5.22}
{"conformer": "4", "shape": "H9-O1-C2-C3 54°; O1-C2-C3-N4 -78°; C2-C3-N4-C5 -66°; hydrogen bond O1-H···O8 2.03 Å", "energy_above_the_lowest_kj_per_mol": 11.02}
{"conformer": "5", "shape": "H9-O1-C2-C3 177°; O1-C2-C3-N4 177°; C2-C3-N4-C5 -179°", "energy_above_the_lowest_kj_per_mol": 11.54}